Computed electron affinities of radicals (isolated molecules, 298.15 K, ±0.03 eV)

radical                           anion                              electron affinity (eV)
CS(=O)(=O)c1ccc2ccc(C[NH])cc2n1   CS(=O)(=O)c1ccc2ccc(C[NH-])cc2n1   1.676
[CH2]S(=O)(=O)c1ccc2ccc(CN)cc2n1  [CH2-]S(=O)(=O)c1ccc2ccc(CN)cc2n1  2.480